# Computed acidities (gas phase, 298.15 K, machine-learned potential, ±0.5 kcal/mol)

## COC(=O)C(C)CF

ion formed,atom,deprotonation enthalpy (kcal/mol)
COC(=O)[C-](C)CF,C,361.4

## COC(=O)C(C)CN(C)C

ion formed,atom,deprotonation enthalpy (kcal/mol)
COC(=O)[C-](C)CN(C)C,C,368.5